Bonds broken and formed, computed (isolated molecules, 298.15 K, bond dissociation enthalpies in kJ/mol, machine-learned potential, ±3 kJ/mol)

CSC(C#N)NC(=O)c1ccccc1 + Br -> CBr + N#CC(S)NC(=O)c1ccccc1
Broken: C-S in CSC(C#N)NC(=O)c1ccccc1 321.9, Br-H in Br 364.7
Formed: C-Br in CBr 293.5, S-H in N#CC(S)NC(=O)c1ccccc1 375.1
ΔH = 686.6 - 668.6 = 18.0 kJ/mol